Calculated effects of one substituent (gas phase, 298.15 K, from a machine-learned potential, ±0.6 kcal/mol):

**Addition of hydrogen cyanide to the carbonyl group with C#N**

substituent	molecule	product	reaction enthalpy (kcal/mol)
H	C[Si](C)(C)CC(=O)CO	C[Si](C)(C)CC(O)(C#N)CO	-8.0
4-methoxyphenyl	COc1ccc(C(O)C(=O)C[Si](C)(C)C)cc1	COc1ccc(C(O)C(O)(C#N)C[Si](C)(C)C)cc1	-7.4
4-cyanophenyl	C[Si](C)(C)CC(=O)C(O)c1ccc(C#N)cc1	C[Si](C)(C)CC(O)(C#N)C(O)c1ccc(C#N)cc1	-6.1
carboxy	C[Si](C)(C)CC(=O)C(O)C(=O)O	C[Si](C)(C)CC(O)(C#N)C(O)C(=O)O	-5.1
methylsulfonyl	C[Si](C)(C)CC(=O)C(O)S(C)(=O)=O	C[Si](C)(C)CC(O)(C#N)C(O)S(C)(=O)=O	-4.4

**Bond dissociation enthalpy**

substituent	molecule	product	bond dissociation enthalpy (kcal/mol)
carbamoyl	NC(=O)c1cccc(OCCO)c1	NC(=O)c1[c]c(OCCO)ccc1 + [H]	112.0
methyl	Cc1cccc(OCCO)c1	Cc1[c]c(OCCO)ccc1 + [H]	112.5
acetyl	CC(=O)c1cccc(OCCO)c1	CC(=O)c1[c]c(OCCO)ccc1 + [H]	112.8
acetamido	CC(=O)Nc1cccc(OCCO)c1	CC(=O)Nc1[c]c(OCCO)ccc1 + [H]	113.8
methoxycarbonyl	COC(=O)c1cccc(OCCO)c1	COC(=O)c1[c]c(OCCO)ccc1 + [H]	114.0

substituent	molecule	product	bond dissociation enthalpy (kcal/mol)
methyl	COCc1cccc(C)c1	COCc1cc[c]c(C)c1 + [H]	112.7
2-oxopropyl	COCc1cccc(CC(C)=O)c1	COCc1cc[c]c(CC(C)=O)c1 + [H]	112.8
diazomethyl	COCc1cccc(C=[N+]=[N-])c1	COCc1cc[c]c(C=[N+]=[N-])c1 + [H]	113.3
hydroperoxy	COCc1cccc(OO)c1	COCc1cc[c]c(OO)c1 + [H]	114.9
methylperoxy	COCc1cccc(OOC)c1	COCc1cc[c]c(OOC)c1 + [H]	114.9